Calculated bond lengths and angles (gas phase, atoms numbered as in the SMILES, hydrogens last)

**C#C[C@@H](O)[C@H](C)O**

bond: length (Å)
C1#C2: 1.206
C2-C3: 1.473
C3-O4: 1.411
C3-C5: 1.532
C5-C6: 1.513
C5-O7: 1.422

angle: value (degrees)
C1-C2-C3: 176.8
C2-C3-O4: 111.5
C2-C3-C5: 110.2
O4-C3-C5: 109.9
C3-C5-C6: 113.6
C3-C5-O7: 108.7
C6-C5-O7: 112.2

**FC(F)(F)Oc1cnsc1**

bond: length (Å)
F1-C2: 1.332
C2-F3: 1.332
C2-F4: 1.316
C2-O5: 1.350
O5-C6: 1.379
C6:C7: 1.415
C7:N8: 1.315
N8:S9: 1.642
S9:C10: 1.700
C10:C6: 1.367

angle: value (degrees)
F1-C2-F3: 107.2
F1-C2-F4: 108.7
F1-C2-O5: 112.3
F3-C2-F4: 108.7
F3-C2-O5: 112.3
F4-C2-O5: 107.5
C2-O5-C6: 118.2
O5-C6-C7: 118.5
O5-C6-C10: 129.8
C7-C6-C10: 111.7
C6-C7-N8: 115.4
C7-N8-S9: 109.4
N8-S9-C10: 96.1
S9-C10-C6: 107.5

**C#C[C@@]1(OC)CC[C@H](CO)[C@](NN)(C(F)(F)F)N1**

bond: length (Å)
C1#C2: 1.205
C2-C3: 1.478
C3-O4: 1.424
O4-C5: 1.416
C3-C6: 1.527
C6-C7: 1.519
C7-C8: 1.526
C8-C9: 1.526
C9-O10: 1.412
C8-C11: 1.538
C11-N12: 1.475
N12-N13: 1.421
C11-C14: 1.554
C14-F15: 1.343
C14-F16: 1.338
C14-F17: 1.328
C11-N18: 1.458
N18-C3: 1.443

angle: value (degrees)
C1-C2-C3: 178.9
C2-C3-O4: 109.5
C2-C3-C6: 110.3
C2-C3-N18: 107.4
O4-C3-C6: 112.1
O4-C3-N18: 107.6
C6-C3-N18: 109.8
C3-O4-C5: 116.3
C3-C6-C7: 110.5
C6-C7-C8: 109.8
C7-C8-C9: 112.2
C7-C8-C11: 112.4
C9-C8-C11: 114.4
C8-C9-O10: 113.0

**COc1ccc(/C=C/C=C/C(C)(C)C)cc1**

bond: length (Å)
C1-O2: 1.414
O2-C3: 1.359
C3:C4: 1.389
C4:C5: 1.394
C5:C6: 1.393
C6-C7: 1.461
C7=C8: 1.345
C8-C9: 1.449
C9=C10: 1.341
C10-C11: 1.504
C11-C12: 1.524
C11-C13: 1.532
C11-C14: 1.532
C6:C15: 1.405
C15:C16: 1.380
C16:C3: 1.399

angle: value (degrees)
C1-O2-C3: 116.8
O2-C3-C4: 124.7
O2-C3-C16: 115.7
C4-C3-C16: 119.6
C3-C4-C5: 119.3
C4-C5-C6: 122.1
C5-C6-C7: 119.3
C5-C6-C15: 117.4
C7-C6-C15: 123.3
C6-C7-C8: 126.9
C7-C8-C9: 123.3
C8-C9-C10: 123.2
C9-C10-C11: 127.3
C10-C11-C12: 112.5

**COc1ccc(/C=C/C=C\C(C)(C)C)cc1**

bond: length (Å)
C1-O2: 1.414
O2-C3: 1.359
C3:C4: 1.399
C4:C5: 1.379
C5:C6: 1.405
C6-C7: 1.460
C7=C8: 1.346
C8-C9: 1.449
C9=C10: 1.346
C10-C11: 1.517
C11-C12: 1.530
C11-C13: 1.532
C11-C14: 1.532
C6:C15: 1.393
C15:C16: 1.394
C16:C3: 1.390

angle: value (degrees)
C1-O2-C3: 116.8
O2-C3-C4: 115.7
O2-C3-C16: 124.7
C4-C3-C16: 119.6
C3-C4-C5: 120.3
C4-C5-C6: 121.2
C5-C6-C7: 123.3
C5-C6-C15: 117.4
C7-C6-C15: 119.2
C6-C7-C8: 126.9
C7-C8-C9: 121.9
C8-C9-C10: 128.4
C9-C10-C11: 129.1
C10-C11-C12: 108.0

**COc1ccc(/C=C\C=C/C(C)(C)C)cc1**

bond: length (Å)
C1-O2: 1.414
O2-C3: 1.359
C3:C4: 1.391
C4:C5: 1.394
C5:C6: 1.394
C6-C7: 1.467
C7=C8: 1.349
C8-C9: 1.454
C9=C10: 1.346
C10-C11: 1.517
C11-C12: 1.530
C11-C13: 1.533
C11-C14: 1.532
C6:C15: 1.403
C15:C16: 1.381
C16:C3: 1.397

angle: value (degrees)
C1-O2-C3: 116.9
O2-C3-C4: 124.5
O2-C3-C16: 115.8
C4-C3-C16: 119.7
C3-C4-C5: 119.6
C4-C5-C6: 121.6
C5-C6-C7: 123.2
C5-C6-C15: 117.6
C7-C6-C15: 119.2
C6-C7-C8: 127.8
C7-C8-C9: 125.9
C8-C9-C10: 127.5
C9-C10-C11: 129.4
C10-C11-C12: 108.0